**Bond dissociation enthalpies (calculated, isolated molecules, 298.15 K, ±0.02 eV)**

**C#CC1(C(C)c2cnccn2)CCCC(NO)C1**

{"bond": "C-H", "radicals_formed": "[C]#CC1(C(C)c2cnccn2)CCCC(NO)C1 + [H]", "bond_dissociation_enthalpy_ev": 5.773}
{"bond": "C-C", "radicals_formed": "[C]#C + CC([C]1CCCC(NO)C1)c1cnccn1", "bond_dissociation_enthalpy_ev": 5.269}
{"bond": "C-H", "radicals_formed": "C#CC1(C(C)c2cn[c]cn2)CCCC(NO)C1 + [H]", "bond_dissociation_enthalpy_ev": 4.663}
{"bond": "C-H", "radicals_formed": "C#CC1(C(C)c2[c]nccn2)CCCC(NO)C1 + [H]", "bond_dissociation_enthalpy_ev": 4.631}
{"bond": "C-H", "radicals_formed": "C#CC1(C(C)c2cnc[c]n2)CCCC(NO)C1 + [H]", "bond_dissociation_enthalpy_ev": 4.629}
{"bond": "C-H", "radicals_formed": "C#CC1(C([CH2])c2cnccn2)CCCC(NO)C1 + [H]", "bond_dissociation_enthalpy_ev": 4.398}
{"bond": "C-H", "radicals_formed": "C#CC1(C(C)c2cnccn2)[CH]C(NO)CCC1 + [H]", "bond_dissociation_enthalpy_ev": 4.360}
{"bond": "C-H", "radicals_formed": "C#CC1(C(C)c2cnccn2)[CH]CCC(NO)C1 + [H]", "bond_dissociation_enthalpy_ev": 4.347}
{"bond": "C-H", "radicals_formed": "C#CC1(C(C)c2cnccn2)CC[CH]C(NO)C1 + [H]", "bond_dissociation_enthalpy_ev": 4.321}
{"bond": "C-H", "radicals_formed": "C#CC1(C(C)c2cnccn2)C[CH]CC(NO)C1 + [H]", "bond_dissociation_enthalpy_ev": 4.305}
{"bond": "C-C", "radicals_formed": "C#CC1([CH]C)CCCC(NO)C1 + [c]1cnccn1", "bond_dissociation_enthalpy_ev": 4.262}
{"bond": "C-H", "radicals_formed": "C#CC1(C(C)c2cnccn2)CCC[C](NO)C1 + [H]", "bond_dissociation_enthalpy_ev": 4.058}
{"bond": "C-H", "radicals_formed": "C#CC1([C](C)c2cnccn2)CCCC(NO)C1 + [H]", "bond_dissociation_enthalpy_ev": 4.002}
{"bond": "N-H", "radicals_formed": "C#CC1(C(C)c2cnccn2)CCCC([N]O)C1 + [H]", "bond_dissociation_enthalpy_ev": 3.526}
{"bond": "C-C", "radicals_formed": "C#CC1([CH]c2cnccn2)CCCC(NO)C1 + [CH3]", "bond_dissociation_enthalpy_ev": 3.404}
{"bond": "O-H", "radicals_formed": "C#CC1(C(C)c2cnccn2)CCCC(N[O])C1 + [H]", "bond_dissociation_enthalpy_ev": 3.267}
{"bond": "C-N", "radicals_formed": "C#CC1(C(C)c2cnccn2)C[CH]CCC1 + [NH]O", "bond_dissociation_enthalpy_ev": 3.069}
{"bond": "N-O", "radicals_formed": "C#CC1(C(C)c2cnccn2)CCCC([NH])C1 + [OH]", "bond_dissociation_enthalpy_ev": 2.753}
{"bond": "C-C", "radicals_formed": "C#C[C]1CCCC(NO)C1 + C[CH]c1cnccn1", "bond_dissociation_enthalpy_ev": 2.714}

**C#CC(O)C(c1nnon1)c1nnon1**

{"bond": "C-H", "radicals_formed": "[C]#CC(O)C(c1nnon1)c1nnon1 + [H]", "bond_dissociation_enthalpy_ev": 5.778}
{"bond": "C-C", "radicals_formed": "[C]#C + O[CH]C(c1nnon1)c1nnon1", "bond_dissociation_enthalpy_ev": 5.148}
{"bond": "O-H", "radicals_formed": "C#CC([O])C(c1nnon1)c1nnon1 + [H]", "bond_dissociation_enthalpy_ev": 4.757}
{"bond": "C-C", "radicals_formed": "C#CC(O)[CH]c1nnon1 + [c]1nnon1", "bond_dissociation_enthalpy_ev": 4.545}
{"bond": "C-H", "radicals_formed": "C#CC(O)[C](c1nnon1)c1nnon1 + [H]", "bond_dissociation_enthalpy_ev": 3.796}
{"bond": "C-H", "radicals_formed": "C#C[C](O)C(c1nnon1)c1nnon1 + [H]", "bond_dissociation_enthalpy_ev": 3.728}
{"bond": "C-O", "radicals_formed": "C#C[CH]C(c1nnon1)c1nnon1 + [OH]", "bond_dissociation_enthalpy_ev": 3.654}
{"bond": "C-C", "radicals_formed": "C#C[CH]O + [CH](c1nnon1)c1nnon1", "bond_dissociation_enthalpy_ev": 2.626}

**Oc1cc(CCl)ccn1**

{"bond": "C-H", "radicals_formed": "Oc1cc(CCl)[c]cn1 + [H]", "bond_dissociation_enthalpy_ev": 5.001}
{"bond": "C-O", "radicals_formed": "[OH] + ClCc1c[c]ncc1", "bond_dissociation_enthalpy_ev": 4.998}
{"bond": "C-H", "radicals_formed": "Oc1[c]c(CCl)ccn1 + [H]", "bond_dissociation_enthalpy_ev": 4.993}
{"bond": "C-H", "radicals_formed": "Oc1cc(CCl)c[c]n1 + [H]", "bond_dissociation_enthalpy_ev": 4.722}
{"bond": "C-C", "radicals_formed": "Oc1c[c]ccn1 + [CH2]Cl", "bond_dissociation_enthalpy_ev": 4.342}
{"bond": "O-H", "radicals_formed": "[O]c1cc(CCl)ccn1 + [H]", "bond_dissociation_enthalpy_ev": 4.228}
{"bond": "C-H", "radicals_formed": "Oc1cc([CH]Cl)ccn1 + [H]", "bond_dissociation_enthalpy_ev": 3.759}
{"bond": "C-Cl", "radicals_formed": "[CH2]c1ccnc(O)c1 + [Cl]", "bond_dissociation_enthalpy_ev": 3.115}

**COC(=O)c1c[nH]c(C)n1**

{"bond": "C-H", "radicals_formed": "COC(=O)c1[c][nH]c(C)n1 + [H]", "bond_dissociation_enthalpy_ev": 5.264}
{"bond": "C-C", "radicals_formed": "CO[C]=O + Cc1n[c]c[nH]1", "bond_dissociation_enthalpy_ev": 4.877}
{"bond": "C-C", "radicals_formed": "COC(=O)c1c[nH][c]n1 + [CH3]", "bond_dissociation_enthalpy_ev": 4.791}
{"bond": "C-O", "radicals_formed": "C[O] + Cc1nc([C]=O)c[nH]1", "bond_dissociation_enthalpy_ev": 4.328}
{"bond": "C-H", "radicals_formed": "[CH2]OC(=O)c1c[nH]c(C)n1 + [H]", "bond_dissociation_enthalpy_ev": 4.312}
{"bond": "N-H", "radicals_formed": "COC(=O)C1=C[N]C(C)=N1 + [H]", "bond_dissociation_enthalpy_ev": 4.141}
{"bond": "C-H", "radicals_formed": "[CH2]c1nc(C(=O)OC)c[nH]1 + [H]", "bond_dissociation_enthalpy_ev": 3.931}
{"bond": "C-O", "radicals_formed": "[CH3] + Cc1nc(C([O])=O)c[nH]1", "bond_dissociation_enthalpy_ev": 3.780}

**CC(=O)OCOc1cccc(C(N)=O)c1**

{"bond": "C-H", "radicals_formed": "CC(=O)OCOc1[c]ccc(C(N)=O)c1 + [H]", "bond_dissociation_enthalpy_ev": 4.932}
{"bond": "C-H", "radicals_formed": "CC(=O)OCOc1c[c]cc(C(N)=O)c1 + [H]", "bond_dissociation_enthalpy_ev": 4.900}
{"bond": "C-H", "radicals_formed": "CC(=O)OCOc1cc[c]c(C(N)=O)c1 + [H]", "bond_dissociation_enthalpy_ev": 4.849}
{"bond": "N-H", "radicals_formed": "CC(=O)OCOc1cccc(C([NH])=O)c1 + [H]", "bond_dissociation_enthalpy_ev": 4.797}
{"bond": "C-H", "radicals_formed": "CC(=O)OCOc1[c]c(C(N)=O)ccc1 + [H]", "bond_dissociation_enthalpy_ev": 4.736}
{"bond": "C-C", "radicals_formed": "CC(=O)OCOc1c[c]ccc1 + N[C]=O", "bond_dissociation_enthalpy_ev": 4.371}
{"bond": "C-O", "radicals_formed": "CC(=O)OC[O] + NC(=O)c1c[c]ccc1", "bond_dissociation_enthalpy_ev": 4.350}
{"bond": "C-H", "radicals_formed": "CC(=O)O[CH]Oc1cccc(C(N)=O)c1 + [H]", "bond_dissociation_enthalpy_ev": 4.325}
{"bond": "C-H", "radicals_formed": "[CH2]C(=O)OCOc1cccc(C(N)=O)c1 + [H]", "bond_dissociation_enthalpy_ev": 4.304}
{"bond": "C-N", "radicals_formed": "CC(=O)OCOc1cccc([C]=O)c1 + [NH2]", "bond_dissociation_enthalpy_ev": 4.258}
{"bond": "C-O", "radicals_formed": "C[C]=O + NC(=O)c1cccc(OC[O])c1", "bond_dissociation_enthalpy_ev": 4.221}
{"bond": "C-C", "radicals_formed": "[CH3] + NC(=O)c1cccc(OCO[C]=O)c1", "bond_dissociation_enthalpy_ev": 4.137}
{"bond": "C-O", "radicals_formed": "CC([O])=O + [CH2]Oc1cccc(C(N)=O)c1", "bond_dissociation_enthalpy_ev": 3.892}
{"bond": "C-O", "radicals_formed": "[CH2]OC(C)=O + NC(=O)c1cccc([O])c1", "bond_dissociation_enthalpy_ev": 3.036}

**OCC=Cc1cccc(Cl)c1**

{"bond": "C-C", "radicals_formed": "[CH]=CCO + Clc1c[c]ccc1", "bond_dissociation_enthalpy_ev": 5.066}
{"bond": "C-H", "radicals_formed": "OCC=Cc1cc[c]c(Cl)c1 + [H]", "bond_dissociation_enthalpy_ev": 4.982}
{"bond": "C-H", "radicals_formed": "OCC=Cc1[c]c(Cl)ccc1 + [H]", "bond_dissociation_enthalpy_ev": 4.940}
{"bond": "C-H", "radicals_formed": "OCC=Cc1[c]ccc(Cl)c1 + [H]", "bond_dissociation_enthalpy_ev": 4.896}
{"bond": "C-H", "radicals_formed": "OCC=Cc1c[c]cc(Cl)c1 + [H]", "bond_dissociation_enthalpy_ev": 4.894}
{"bond": "C-H", "radicals_formed": "OC[C]=Cc1cccc(Cl)c1 + [H]", "bond_dissociation_enthalpy_ev": 4.742}
{"bond": "O-H", "radicals_formed": "[O]CC=Cc1cccc(Cl)c1 + [H]", "bond_dissociation_enthalpy_ev": 4.564}
{"bond": "C-H", "radicals_formed": "OCC=[C]c1cccc(Cl)c1 + [H]", "bond_dissociation_enthalpy_ev": 4.518}
{"bond": "C-C", "radicals_formed": "[CH2]O + [CH]=Cc1cccc(Cl)c1", "bond_dissociation_enthalpy_ev": 4.240}
{"bond": "C-Cl", "radicals_formed": "OCC=Cc1c[c]ccc1 + [Cl]", "bond_dissociation_enthalpy_ev": 4.197}
{"bond": "C-H", "radicals_formed": "O[CH]C=Cc1cccc(Cl)c1 + [H]", "bond_dissociation_enthalpy_ev": 3.296}
{"bond": "C-O", "radicals_formed": "[OH] + [CH2]C=Cc1cccc(Cl)c1", "bond_dissociation_enthalpy_ev": 3.240}

**C#CCOc1cccc(C(F)(F)F)c1**

{"bond": "C-H", "radicals_formed": "[C]#CCOc1cccc(C(F)(F)F)c1 + [H]", "bond_dissociation_enthalpy_ev": 5.798}
{"bond": "C-C", "radicals_formed": "[C]#C + [CH2]Oc1cccc(C(F)(F)F)c1", "bond_dissociation_enthalpy_ev": 5.213}
{"bond": "C-F", "radicals_formed": "C#CCOc1cccc([C](F)F)c1 + [F]", "bond_dissociation_enthalpy_ev": 5.172}
{"bond": "C-H", "radicals_formed": "C#CCOc1cc[c]c(C(F)(F)F)c1 + [H]", "bond_dissociation_enthalpy_ev": 4.992}
{"bond": "C-H", "radicals_formed": "C#CCOc1[c]c(C(F)(F)F)ccc1 + [H]", "bond_dissociation_enthalpy_ev": 4.949}
{"bond": "C-H", "radicals_formed": "C#CCOc1[c]ccc(C(F)(F)F)c1 + [H]", "bond_dissociation_enthalpy_ev": 4.914}
{"bond": "C-H", "radicals_formed": "C#CCOc1c[c]cc(C(F)(F)F)c1 + [H]", "bond_dissociation_enthalpy_ev": 4.914}
{"bond": "C-C", "radicals_formed": "C#CCOc1c[c]ccc1 + F[C](F)F", "bond_dissociation_enthalpy_ev": 4.794}
{"bond": "C-O", "radicals_formed": "C#CC[O] + FC(F)(F)c1c[c]ccc1", "bond_dissociation_enthalpy_ev": 4.458}
{"bond": "C-H", "radicals_formed": "C#C[CH]Oc1cccc(C(F)(F)F)c1 + [H]", "bond_dissociation_enthalpy_ev": 3.777}
{"bond": "C-O", "radicals_formed": "C#C[CH2] + [O]c1cccc(C(F)(F)F)c1", "bond_dissociation_enthalpy_ev": 2.360}

**CN(C)CC#CCCl**

{"bond": "C-C", "radicals_formed": "[C]#CCN(C)C + [CH2]Cl", "bond_dissociation_enthalpy_ev": 5.173}
{"bond": "C-C", "radicals_formed": "[CH2]N(C)C + [C]#CCCl", "bond_dissociation_enthalpy_ev": 5.074}
{"bond": "C-H", "radicals_formed": "[CH2]N(C)CC#CCCl + [H]", "bond_dissociation_enthalpy_ev": 4.057}
{"bond": "C-H", "radicals_formed": "CN(C)CC#C[CH]Cl + [H]", "bond_dissociation_enthalpy_ev": 3.762}
{"bond": "C-N", "radicals_formed": "[CH3] + C[N]CC#CCCl", "bond_dissociation_enthalpy_ev": 3.501}
{"bond": "C-H", "radicals_formed": "CN(C)[CH]C#CCCl + [H]", "bond_dissociation_enthalpy_ev": 3.466}
{"bond": "C-Cl", "radicals_formed": "[CH2]C#CCN(C)C + [Cl]", "bond_dissociation_enthalpy_ev": 3.038}
{"bond": "C-N", "radicals_formed": "C[N]C + [CH2]C#CCCl", "bond_dissociation_enthalpy_ev": 2.940}